# Enthalpies of isomers of C10H13NOS (computed, isolated molecules, 298.15 K, from a machine-learned potential, ±1 kJ/mol)

isomer: enthalpy above the lowest of these (kJ/mol)
- CS[C@@H](O)/C=C\c1ccc(N)cc1: 9
- CS[C@@H](O)/C=C/c1ccc(N)cc1: 0